## Computed tautomeric equilibria (gas phase, 298.15 K, ±0.5 kcal/mol)

tautomer A	tautomer B	ΔH (A to B) (kcal/mol)	ΔG (A to B) (kcal/mol)	B at equilibrium (%)
CC(=NO)C1CO1	CC(N=O)C1CO1	17.6	17.1	<1
O=C(O)COC(=O)C[N+](=O)[O-]	O=[N+]([O-])C=C(O)OC=C(O)O	36.3	36.4	<1
O=C(O)COC(=O)C[N+](=O)[O-]	O=C(C[N+](=O)[O-])OC=C(O)O	25.3	24.6	<1
O=C(O)COC(=O)C[N+](=O)[O-]	O=C(C=[N+]([O-])O)OC=C(O)O	34.7	34.5	<1
O=C(O)COC(=O)C[N+](=O)[O-]	O=C(O)COC(=O)C=[N+]([O-])O	5.4	6.6	<1